## Computed conformers (gas phase, atoms numbered as in the SMILES, hydrogens last, machine-learned potential, ±0.1 kcal/mol)

### CCC/N=C(/COC)OC

conformer	shape	relative energy (kcal/mol)
1	C1-C2-C3-N4 64°; C2-C3-N4-C5 -177°; N4-C5-C6-O7 -115°; C5-C6-O7-C8 66°; N4-C5-O9-C10 -170°	0.00
2	C1-C2-C3-N4 64°; C2-C3-N4-C5 -175°; N4-C5-C6-O7 115°; C5-C6-O7-C8 -66°; N4-C5-O9-C10 169°	0.03
3	C1-C2-C3-N4 -176°; C2-C3-N4-C5 -87°; N4-C5-C6-O7 -118°; C5-C6-O7-C8 66°; N4-C5-O9-C10 -164°	0.21
4	C1-C2-C3-N4 178°; C2-C3-N4-C5 178°; N4-C5-C6-O7 -115°; C5-C6-O7-C8 66°; N4-C5-O9-C10 -170°	0.27

### CCC/N=C(\COC)OC

conformer	shape	relative energy (kcal/mol)
1	C1-C2-C3-N4 178°; C2-C3-N4-C5 109°; N4-C5-C6-O7 -58°; C5-C6-O7-C8 -67°; N4-C5-O9-C10 -2°	0.00
2	C1-C2-C3-N4 -65°; C2-C3-N4-C5 144°; N4-C5-C6-O7 53°; C5-C6-O7-C8 64°; N4-C5-O9-C10 3°	0.17
3	C1-C2-C3-N4 -61°; C2-C3-N4-C5 -110°; N4-C5-C6-O7 59°; C5-C6-O7-C8 67°; N4-C5-O9-C10 1°	0.36
4	C1-C2-C3-N4 -64°; C2-C3-N4-C5 -154°; N4-C5-C6-O7 -51°; C5-C6-O7-C8 -63°; N4-C5-O9-C10 -3°	0.45
5	C1-C2-C3-N4 -174°; C2-C3-N4-C5 -109°; N4-C5-C6-O7 -67°; C5-C6-O7-C8 -64°; N4-C5-O9-C10 -1°	0.71